Relaxed molecules, calculated positions (Å). Atoms in the order of the SMILES, hydrogens last

**C/N=C(\Cc1ccccc1)B(O)O**

Bonds of each atom but hydrogen, with their lengths:
C1: N2 1.451, H14 1.090, H15 1.092, H16 1.086
N2: C1 1.451, C3 1.283
C3: N2 1.283, C4 1.517, B11 1.584
C4: C3 1.517, C5 1.510, H17 1.089, H18 1.089
C5: C4 1.510, C6 1.397, C10 1.393
C6: C5 1.397, C7 1.389, H19 1.082
C7: C6 1.389, C8 1.390, H20 1.082
C8: C7 1.390, C9 1.389, H21 1.082
C9: C8 1.389, C10 1.392, H22 1.081
C10: C5 1.393, C9 1.392, H23 1.083
B11: C3 1.584, O12 1.353, O13 1.361
O12: B11 1.353, H24 0.968
O13: B11 1.361, H25 0.960

C1: at (0.872, 0.865, 2.528)
N2: at (1.681, 0.038, 1.652)
C3: at (1.607, 0.149, 0.376)
C4: at (0.710, 1.101, -0.393)
C5: at (-0.659, 0.494, -0.586)
C6: at (-0.848, -0.521, -1.527)
C7: at (-2.096, -1.109, -1.691)
C8: at (-3.174, -0.691, -0.919)
C9: at (-2.998, 0.322, 0.015)
C10: at (-1.746, 0.908, 0.180)
B11: at (2.544, -0.875, -0.388)
O12: at (3.299, -1.735, 0.333)
O13: at (2.582, -0.869, -1.748)
H14: at (-0.066, 0.348, 2.729)
H15: at (0.636, 1.849, 2.118)
H16: at (1.395, 0.990, 3.472)
H17: at (1.166, 1.285, -1.365)
H18: at (0.621, 2.057, 0.121)
H19: at (-0.010, -0.843, -2.131)
H20: at (-2.226, -1.893, -2.425)
H21: at (-4.146, -1.147, -1.050)
H22: at (-3.833, 0.660, 0.613)
H23: at (-1.618, 1.702, 0.906)
H24: at (3.113, -1.561, 1.267)
H25: at (3.195, -1.524, -2.089)

**C(=C(\Oc1ccccc1)C1CC1)/c1ccco1**

Bonds of each atom but hydrogen, with their lengths:
C1: C2 1.342, C13 1.442, H18 1.082
C2: C1 1.342, O3 1.390, C10 1.469
O3: C2 1.390, C4 1.373
C4: O3 1.373, C5 1.390, C9 1.393
C5: C4 1.390, C6 1.393, H19 1.080
C6: C5 1.393, C7 1.387, H20 1.081
C7: C6 1.387, C8 1.393, H21 1.080
C8: C7 1.393, C9 1.387, H22 1.081
C9: C4 1.393, C8 1.387, H23 1.081
C10: C2 1.469, C11 1.514, C12 1.513, H24 1.076
C11: C10 1.514, C12 1.493, H25 1.079, H26 1.079
C12: C10 1.513, C11 1.493, H27 1.079, H28 1.079
C13: C1 1.442, C14 1.364, O17 1.365
C14: C13 1.364, C15 1.428, H29 1.077
C15: C14 1.428, C16 1.354, H30 1.075
C16: C15 1.354, O17 1.361, H31 1.074
O17: C13 1.365, C16 1.361

C1: at (-0.860, -1.164, 0.610)
C2: at (-0.843, 0.065, 0.072)
O3: at (-0.490, 1.119, 0.907)
C4: at (0.843, 1.400, 1.075)
C5: at (1.867, 0.700, 0.447)
C6: at (3.187, 1.079, 0.680)
C7: at (3.487, 2.137, 1.526)
C8: at (2.450, 2.828, 2.148)
C9: at (1.130, 2.465, 1.925)
C10: at (-1.225, 0.479, -1.285)
C11: at (-2.010, 1.761, -1.461)
C12: at (-0.587, 1.700, -1.910)
C13: at (-1.232, -2.420, 0.007)
C14: at (-1.231, -3.676, 0.539)
C15: at (-1.690, -4.557, -0.487)
C16: at (-1.935, -3.776, -1.566)
O17: at (-1.662, -2.472, -1.287)
H18: at (-0.547, -1.244, 1.643)
H19: at (1.640, -0.127, -0.210)
H20: at (3.983, 0.536, 0.189)
H21: at (4.514, 2.423, 1.700)
H22: at (2.669, 3.655, 2.809)
H23: at (0.312, 2.990, 2.397)
H24: at (-1.475, -0.329, -1.950)
H25: at (-2.220, 2.326, -0.566)
H26: at (-2.790, 1.753, -2.207)
H27: at (0.144, 2.237, -1.325)
H28: at (-0.383, 1.647, -2.968)
H29: at (-0.938, -3.931, 1.543)
H30: at (-1.819, -5.623, -0.430)
H31: at (-2.290, -3.977, -2.559)

**O=C(/C=C\CCO)CCCl**

Bonds of each atom but hydrogen, with their lengths:
O1: C2 1.221
C2: O1 1.221, C3 1.478, C8 1.510
C3: C2 1.478, C4 1.341, H11 1.082
C4: C3 1.341, C5 1.494, H12 1.085
C5: C4 1.494, C6 1.531, H13 1.090, H14 1.092
C6: C5 1.531, O7 1.408, H15 1.094, H16 1.091
O7: C6 1.408, H17 0.964
C8: C2 1.510, C9 1.511, H18 1.093, H19 1.094
C9: C8 1.511, Cl10 1.785, H20 1.084, H21 1.085
Cl10: C9 1.785

O1: at (1.006, 0.565, -0.090)
C2: at (-0.044, 0.679, 0.523)
C3: at (-1.238, -0.152, 0.264)
C4: at (-1.225, -1.369, -0.300)
C5: at (-0.035, -2.123, -0.798)
C6: at (0.186, -1.929, -2.300)
O7: at (0.368, -0.578, -2.653)
C8: at (-0.192, 1.718, 1.609)
C9: at (1.079, 2.509, 1.812)
Cl10: at (0.835, 3.748, 3.074)
H11: at (-2.178, 0.253, 0.615)
H12: at (-2.183, -1.865, -0.413)
H13: at (0.866, -1.812, -0.270)
H14: at (-0.186, -3.189, -0.615)
H15: at (1.048, -2.532, -2.599)
H16: at (-0.680, -2.288, -2.858)
H17: at (0.812, -0.139, -1.918)
H18: at (-0.493, 1.222, 2.535)
H19: at (-1.019, 2.381, 1.340)
H20: at (1.896, 1.875, 2.137)
H21: at (1.378, 3.025, 0.906)

**O[C@H](F)/C=C/CF**

Bonds of each atom but hydrogen, with their lengths:
O1: C2 1.381, H8 0.961
C2: O1 1.381, F3 1.385, C4 1.496, H9 1.089
F3: C2 1.385
C4: C2 1.496, C5 1.328, H10 1.082
C5: C4 1.328, C6 1.488, H11 1.083
C6: C5 1.488, F7 1.382, H12 1.092, H13 1.092
F7: C6 1.382

O1: at (1.496, -2.095, -0.710)
C2: at (0.618, -1.151, -1.204)
F3: at (1.318, -0.186, -1.908)
C4: at (-0.185, -0.497, -0.125)
C5: at (-0.187, 0.812, 0.100)
C6: at (-0.964, 1.469, 1.186)
F7: at (-1.660, 0.543, 1.939)
H8: at (1.936, -1.721, 0.058)
H9: at (-0.010, -1.668, -1.928)
H10: at (-0.771, -1.166, 0.492)
H11: at (0.396, 1.472, -0.531)
H12: at (-0.301, 2.015, 1.860)
H13: at (-1.688, 2.173, 0.771)

**O=C(CS)OCS**

Bonds of each atom but hydrogen, with their lengths:
O1: C2 1.203
C2: O1 1.203, C3 1.506, O5 1.343
C3: C2 1.506, S4 1.804, H8 1.092, H9 1.086
S4: C3 1.804, H10 1.338
O5: C2 1.343, C6 1.433
C6: O5 1.433, S7 1.796, H11 1.085, H12 1.084
S7: C6 1.796, H13 1.337

O1: at (-1.039, 0.712, -0.026)
C2: at (-0.270, -0.179, 0.224)
C3: at (-0.658, -1.589, 0.585)
S4: at (-2.184, -1.676, 1.543)
O5: at (1.066, -0.053, 0.163)
C6: at (1.527, 1.231, -0.274)
S7: at (1.370, 1.501, -2.043)
H8: at (-0.751, -2.148, -0.348)
H9: at (0.129, -2.051, 1.174)
H10: at (-2.851, -0.796, 0.788)
H11: at (1.003, 2.008, 0.272)
H12: at (2.586, 1.244, -0.043)
H13: at (0.067, 1.797, -2.014)

**C=C[C@H](OC/C=C\F)Oc1ccccc1**

Bonds of each atom but hydrogen, with their lengths:
C1: C2 1.330, H16 1.080, H17 1.081
C2: C1 1.330, C3 1.500, H18 1.083
C3: C2 1.500, O4 1.404, O9 1.405, H19 1.093
O4: C3 1.404, C5 1.430
C5: O4 1.430, C6 1.488, H20 1.090, H21 1.092
C6: C5 1.488, C7 1.324, H22 1.080
C7: C6 1.324, F8 1.344, H23 1.079
F8: C7 1.344
O9: C3 1.405, C10 1.371
C10: O9 1.371, C11 1.394, C15 1.393
C11: C10 1.394, C12 1.386, H24 1.080
C12: C11 1.386, C13 1.393, H25 1.081
C13: C12 1.393, C14 1.386, H26 1.080
C14: C13 1.386, C15 1.394, H27 1.081
C15: C10 1.393, C14 1.394, H28 1.078

C1: at (3.162, 1.078, -0.903)
C2: at (2.294, 1.488, 0.017)
C3: at (0.832, 1.154, 0.034)
O4: at (0.415, 0.688, 1.291)
C5: at (1.096, -0.489, 1.733)
C6: at (0.329, -1.026, 2.889)
C7: at (0.827, -1.225, 4.100)
F8: at (2.109, -0.954, 4.400)
O9: at (0.574, 0.230, -0.993)
C10: at (-0.729, 0.048, -1.379)
C11: at (-0.904, -0.678, -2.556)
C12: at (-2.182, -0.915, -3.038)
C13: at (-3.294, -0.430, -2.353)
C14: at (-3.109, 0.287, -1.181)
C15: at (-1.832, 0.529, -0.678)
H16: at (4.201, 1.367, -0.848)
H17: at (2.851, 0.448, -1.724)
H18: at (2.610, 2.119, 0.839)
H19: at (0.235, 2.055, -0.129)
H20: at (2.122, -0.254, 2.017)
H21: at (1.119, -1.219, 0.921)
H22: at (-0.713, -1.268, 2.739)
H23: at (0.282, -1.617, 4.945)
H24: at (-0.029, -1.039, -3.077)
H25: at (-2.309, -1.475, -3.954)
H26: at (-4.289, -0.614, -2.730)
H27: at (-3.964, 0.660, -0.635)
H28: at (-1.707, 1.055, 0.255)

**O=C(O)[C@H](S)c1ccccc1**

Bonds of each atom but hydrogen, with their lengths:
O1: C2 1.202
C2: O1 1.202, O3 1.344, C4 1.515
O3: C2 1.344, H12 0.967
C4: C2 1.515, S5 1.819, C6 1.510, H13 1.089
S5: C4 1.819, H14 1.339
C6: C4 1.510, C7 1.394, C11 1.395
C7: C6 1.394, C8 1.391, H15 1.082
C8: C7 1.391, C9 1.389, H16 1.080
C9: C8 1.389, C10 1.392, H17 1.081
C10: C9 1.392, C11 1.388, H18 1.081
C11: C6 1.395, C10 1.388, H19 1.082

O1: at (1.799, 0.302, -2.325)
C2: at (1.889, 0.751, -1.214)
O3: at (2.232, 2.025, -0.959)
C4: at (1.595, -0.007, 0.064)
S5: at (2.438, -1.619, 0.042)
C6: at (0.107, -0.104, 0.299)
C7: at (-0.411, 0.244, 1.545)
C8: at (-1.775, 0.138, 1.797)
C9: at (-2.632, -0.311, 0.801)
C10: at (-2.120, -0.654, -0.447)
C11: at (-0.759, -0.554, -0.698)
H12: at (2.364, 2.450, -1.818)
H13: at (2.049, 0.535, 0.892)
H14: at (1.973, -1.981, -1.160)
H15: at (0.257, 0.594, 2.321)
H16: at (-2.163, 0.408, 2.768)
H17: at (-3.693, -0.392, 0.993)
H18: at (-2.785, -1.001, -1.226)
H19: at (-0.365, -0.817, -1.671)

**C#CC#CCCCl**

Bonds of each atom but hydrogen, with their lengths:
C1: C2 1.209, H8 1.061
C2: C1 1.209, C3 1.372
C3: C2 1.372, C4 1.210
C4: C3 1.210, C5 1.458
C5: C4 1.458, C6 1.521, H9 1.090, H10 1.090
C6: C5 1.521, Cl7 1.782, H11 1.084, H12 1.086
Cl7: C6 1.782

C1: at (3.006, 0.060, -2.574)
C2: at (2.006, 0.107, -1.897)
C3: at (0.871, 0.166, -1.128)
C4: at (-0.135, 0.229, -0.458)
C5: at (-1.319, 0.282, 0.392)
C6: at (-1.037, -0.373, 1.736)
Cl7: at (-2.487, -0.298, 2.770)
H8: at (3.882, 0.018, -3.172)
H9: at (-2.151, -0.227, -0.094)
H10: at (-1.619, 1.318, 0.547)
H11: at (-0.778, -1.419, 1.617)
H12: at (-0.237, 0.138, 2.263)